# Reaction enthalpies from bond strengths (computed, isolated molecules, 298.15 K, bond dissociation enthalpies in kcal/mol, ±0.6 kcal/mol)

CC(C)(C)C1CC(C(=O)O)CO1 + F -> CC(C)(C)F + O=C(O)C1CCOC1; broken C-C in CC(C)(C)C1CC(C(=O)O)CO1 83.9, F-H in F 136.3; formed C-F in CC(C)(C)F 116.8, C-H in O=C(O)C1CCOC1 94.4; ΔH 220.2 - 211.2 = 9.0 kcal/mol